Reaction enthalpies from bond strengths, calculated (isolated molecules, 298.15 K, bond dissociation enthalpies in kJ/mol, machine-learned potential, ±2 kJ/mol):

C#CCC=COC(C)=O + bromine (BrBr) -> CC(=O)OBr + C#CCC=CBr: ΔH 96.6 kJ/mol
  broken: O-C in C#CCC=COC(C)=O 420.8, Br-Br in bromine (BrBr) 192.5
  formed: O-Br in CC(=O)OBr 177.8, C-Br in C#CCC=CBr 338.9

COC(=O)C1C(=O)NC1OC + hydrogen ([H][H]) -> methanol (CO) + COC(=O)C1CNC1=O: ΔH -39.7 kJ/mol
  broken: O-C in COC(=O)C1C(=O)NC1OC 378.0, H-H in hydrogen ([H][H]) 435.4
  formed: O-H in methanol (CO) 438.1, C-H in COC(=O)C1CNC1=O 415.0

COC(=O)C(C)C[N+](=O)[O-] + ammonia (N) -> CON + CC(C=O)C[N+](=O)[O-]: ΔH 262.4 kJ/mol
  broken: O-C in COC(=O)C(C)C[N+](=O)[O-] 422.9, N-H in ammonia (N) 448.6
  formed: O-N in CON 231.3, C-H in CC(C=O)C[N+](=O)[O-] 377.8

C#Cc1ccc(C(N)=O)o1 + methane (C) -> Cc1ccc(C(N)=O)o1 + acetylene (C#C): ΔH 19.7 kJ/mol
  broken: C-C in C#Cc1ccc(C(N)=O)o1 612.8, C-H in methane (C) 438.0
  formed: C-C in Cc1ccc(C(N)=O)o1 473.9, C-H in acetylene (C#C) 557.2